# Reaction thermochemistry (calculated, isolated molecules, 298.15 K, from a machine-learned potential, ±0.6 kcal/mol)

reaction	ΔH (kcal/mol)	Gibbs energy of reaction (kcal/mol)
COOCC#N + hydrogen, [H][H] = methanol, CO + N#CCO	-67.3	-70.8
COOCC#N + chlorine, ClCl = N#CCOOCCl + hydrogen chloride, Cl	-29.6	-28.9
COC1C(N)C1CCO + methane, C = ethanol, CCO + COC1C(C)C1N	4.8	2.3
COC1C(N)C1CCO + methane, C = CCC1C(N)C1OC + methanol, CO	7.5	5.0
C=CCC(=O)OO + hydrogen bromide, Br = CC(Br)CC(=O)OO	-19.3	-8.2
C=CCC(=O)OO + water, O = O=C(CCCO)OO	-10.3	1.4
CCC(CCN)CCN + chlorine, ClCl = CC(Cl)C(CCN)CCN + hydrogen chloride, Cl	-32.8	-32.1
CCC(CCN)CCN + chlorine, ClCl = CCC(CCN)CC(N)Cl + hydrogen chloride, Cl	-36.9	-36.2